Computed heats of reaction (gas phase, 298.15 K, ±0.03 eV)

reaction: type | reaction enthalpy (eV) | ΔG (eV)
CC(C)(C)C1CCN(C(N)=O)C(=O)C1 + chlorine, ClCl -> CC(C)(C)C1(Cl)CCN(C(N)=O)C(=O)C1 + hydrogen chloride, Cl: chlorination of a saturated carbon | -1.335 | -1.283
CC(C)(C)C1CCN(C(N)=O)C(=O)C1 + methane, C -> isobutane, CC(C)C + CC1CCN(C(N)=O)C(=O)C1: exchange of groups with methane | 0.118 | 0.016
CC(C)(C)C1CCN(C(N)=O)C(=O)C1 + water, O -> CC(C)(C)C1CCN(C(=O)O)C(=O)C1 + ammonia, N: hydrolysis of the C(=O)-N bond | 0.057 | 0.077
CC(C)(C)C1CCN(C(N)=O)C(=O)C1 + chlorine, ClCl -> CC(C)(C)C1CC(=O)N(C(N)=O)CC1Cl + hydrogen chloride, Cl: chlorination of a saturated carbon | -1.279 | -1.232
C#CCOC(=O)C(O)C(=O)O + methanol, CO -> C#CCOC(=O)C(O)C(=O)OC + water, O: esterification with methanol | -0.200 | -0.169
C#CCOC(=O)C(O)C(=O)O -> C#CCOC(=O)C(=O)C(=O)O + hydrogen, [H][H]: loss of hydrogen from the alcohol | 1.243 | 0.834
C#CCOC(=O)C(O)C(=O)O + methane, C -> C#CCOC(=O)C(C)O + formic acid, O=CO: exchange of groups with methane | 0.158 | 0.046
C#CCOC(=O)C(O)C(=O)O + water, O -> hydroxymethylacetylene, C#CCO + O=C(O)C(O)C(=O)O: hydrolysis of the C(=O)-O bond | 0.019 | -0.021
C#CCOC(=O)C(O)C(=O)O + chlorine, ClCl -> C#CCOC(=O)C(O)(Cl)C(=O)O + hydrogen chloride, Cl: chlorination of a saturated carbon | -1.072 | -1.041
C#CCOC(=O)C(O)C(=O)O + methylamine, CN -> C#CCOC(=O)C(O)C(=O)NC + water, O: condensation of the acid with methylamine | -0.444 | -0.422
C#CCOC(=O)C(O)C(=O)O + hydrogen, [H][H] -> C=CCOC(=O)C(O)C(=O)O: hydrogenation of the C#C bond to C=C | -1.913 | -1.520
C#CCOC(=O)C(O)C(=O)O + methane, C -> acetylene, C#C + CCOC(=O)C(O)C(=O)O: exchange of groups with methane | 0.052 | 0.044
CC(=O)NCOC=CN(C)C + 1,3-butadiene, C=CC=C -> CC(=O)NCOC1CC=CCC1N(C)C: Diels-Alder reaction with 1,3-butadiene | -1.537 | -0.829
CC(=O)NCOC=CN(C)C + chlorine, ClCl -> CC(=O)NC(Cl)OC=CN(C)C + hydrogen chloride, Cl: chlorination of a saturated carbon | -1.320 | -1.316
CC(=O)NCOC=CN(C)C + water, O -> CC(=O)NCOC(O)CN(C)C: addition of water to the C=C bond | -0.587 | -0.075
CC(=O)NCOC=CN(C)C + hydrogen bromide, Br -> CC(=O)NCOC(Br)CN(C)C: addition of hydrogen bromide to the C=C bond | -0.586 | -0.089
CC(=O)NCOC=CN(C)C + chlorine, ClCl -> CC(=O)NCOC=CN(C)CCl + hydrogen chloride, Cl: chlorination of a saturated carbon | -1.513 | -1.450
CC(=O)NCOC=CN(C)C + hydrogen, [H][H] -> CC(=O)NCOCCN(C)C: hydrogenation of the C=C bond | -1.113 | -0.678
CC(=O)NCOC=CN(C)C + hydrogen chloride, Cl -> CC(=O)NCOCC(Cl)N(C)C: addition of hydrogen chloride to the C=C bond | -0.667 | -0.206
CC(=O)NCOC=CN(C)C + hydrogen bromide, Br -> CC(=O)NCOCC(Br)N(C)C: addition of hydrogen bromide to the C=C bond | -0.916 | -0.429
C#CCC(=O)COC(C)=O + methylamine, CN -> C#CCC(COC(C)=O)=NC + water, O: imine formation with methylamine | -0.017 | 0.046
C#CCC(=O)COC(C)=O + chlorine, ClCl -> C#CCC(=O)C(Cl)OC(C)=O + hydrogen chloride, Cl: chlorination of a saturated carbon | -1.117 | -1.088
C#CCC(=O)COC(C)=O + methanol, CO -> C#CCC(O)(COC(C)=O)OC: addition of methanol to the carbonyl group | -0.559 | 0.037
C#CCC(=O)COC(C)=O + water, O -> C#CCC(=O)CO + acetic acid, CC(=O)O: hydrolysis of the C(=O)-O bond | 0.052 | -0.015
C#CCC(=O)COC(C)=O + methane, C -> C#CCC=O + ethyl acetate, CCOC(C)=O: exchange of groups with methane | 0.331 | 0.198
C#CCC(=O)COC(C)=O + hydrogen, [H][H] -> C=CCC(=O)COC(C)=O: hydrogenation of the C#C bond to C=C | -1.759 | -1.381
C#CCC(=O)COC(C)=O + hydroxylamine, NO -> C#CCC(COC(C)=O)=NO + water, O: oxime formation | -0.467 | -0.400
C#CCC(=O)COC(C)=O + water, O -> C#CCC(O)(O)COC(C)=O: hydration of the carbonyl group | -0.382 | 0.138
C=CC=C(OC)C(=O)Br + hydrogen, [H][H] -> CCC=C(OC)C(=O)Br: hydrogenation of the C=C bond | -1.138 | -0.780
C=CC=C(OC)C(=O)Br + hydrogen, [H][H] -> C=CCC(OC)C(=O)Br: hydrogenation of the C=C bond | -1.017 | -0.638
C=CC=C(OC)C(=O)Br + hydrogen bromide, Br -> C=CCC(Br)(OC)C(=O)Br: addition of hydrogen bromide to the C=C bond | -0.418 | 0.056
C=CC=C(OC)C(=O)Br + water, O -> C=CC(O)C(OC)C(=O)Br: addition of water to the C=C bond | -0.170 | 0.325
C=CC=C(OC)C(=O)Br + 1,3-butadiene, C=CC=C -> C=CC1CC=CCC1(OC)C(=O)Br: Diels-Alder reaction with 1,3-butadiene | -1.504 | -0.828
C=CC=C(OC)C(=O)Br + chlorine, ClCl -> C=CC=C(OCCl)C(=O)Br + hydrogen chloride, Cl: chlorination of a saturated carbon | -1.346 | -1.301
C=CC=C(OC)C(=O)Br + methane, C -> C=CC=C(C)OC + O=CBr: exchange of groups with methane | 0.262 | 0.174
C=CC=C(OC)C(=O)Br + hydrogen chloride, Cl -> COC(=CC(C)Cl)C(=O)Br: addition of hydrogen chloride to the C=C bond | -0.512 | -0.058
O=CC=CC=CC(F)(F)F + methane, C -> C=CC=CC=O + CC(F)(F)F: exchange of groups with methane | -0.049 | -0.098
O=CC=CC=CC(F)(F)F + bromine, BrBr -> O=CC=CC(Br)C(Br)C(F)(F)F: addition of bromine to the C=C bond | -0.797 | -0.275
O=CC=CC=CC(F)(F)F + hydrogen bromide, Br -> O=CC=CC(Br)CC(F)(F)F: addition of hydrogen bromide to the C=C bond | -0.582 | -0.100
O=CC=CC=CC(F)(F)F + hydrogen chloride, Cl -> O=CCC(Cl)C=CC(F)(F)F: addition of hydrogen chloride to the C=C bond | -0.317 | 0.151
O=CC=CC=CC(F)(F)F + methane, C -> acrolein, C=CC=O + CC=CC(F)(F)F: exchange of groups with methane | 0.315 | 0.224
O=CC=CC=CC(F)(F)F + hydrogen cyanide, C#N -> N#CC(O)C=CC=CC(F)(F)F: addition of hydrogen cyanide to the carbonyl group | -0.413 | 0.064
O=CC=CC=CC(F)(F)F + 1,3-butadiene, C=CC=C -> O=CC=CC1CC=CCC1C(F)(F)F: Diels-Alder reaction with 1,3-butadiene | -1.660 | -0.996
O=CC=CC=CC(F)(F)F + hydrogen chloride, Cl -> O=CC=CCC(Cl)C(F)(F)F: addition of hydrogen chloride to the C=C bond | -0.396 | 0.080
CCCC(=O)OCC#N + water, O -> CCCC(=O)OCC(N)=O: addition of water to the C≡N bond | -0.956 | -0.475
CCCC(=O)OCC#N + methane, C -> ethane, CC + CCC(=O)OCC#N: exchange of groups with methane | 0.115 | 0.060
CCCC(=O)OCC#N + water, O -> CCCC(=O)O + N#CCO: hydrolysis of the C(=O)-O bond | 0.107 | 0.040
CCCC(=O)OCC#N + chlorine, ClCl -> CCCC(=O)OC(Cl)C#N + hydrogen chloride, Cl: chlorination of a saturated carbon | -1.061 | -1.036
CCCC(=O)OCC#N + methane, C -> hydrogen cyanide, C#N + CCCC(=O)OCC: exchange of groups with methane | 0.116 | 0.096
CCCC(=O)OCC#N + chlorine, ClCl -> N#CCOC(=O)CCCCl + hydrogen chloride, Cl: chlorination of a saturated carbon | -1.256 | -1.217
CN(C)C1CCC(c2ccccc2)C1 + nitric acid, O[N+](=O)[O-] -> CN(C)C1CCC(c2ccccc2[N+](=O)[O-])C1 + water, O: nitration of the aromatic ring with nitric acid | -1.210 | -1.120
CN(C)C1CCC(c2ccccc2)C1 + chlorine, ClCl -> CN(C)C1CCC(c2cccc(Cl)c2)C1 + hydrogen chloride, Cl: chlorination of the aromatic ring | -1.293 | -1.244
CN(C)C1CCC(c2ccccc2)C1 + chlorine, ClCl -> CN(C)C1CCC(c2ccccc2Cl)C1 + hydrogen chloride, Cl: chlorination of the aromatic ring | -1.279 | -1.245
CN(C)C1CCC(c2ccccc2)C1 + chlorine, ClCl -> CN(C)C1CC(c2ccccc2)CC1Cl + hydrogen chloride, Cl: chlorination of a saturated carbon | -1.361 | -1.321
CN(C)C1CCC(c2ccccc2)C1 + chlorine, ClCl -> CN(C)C1CCC(c2ccccc2)C1Cl + hydrogen chloride, Cl: chlorination of a saturated carbon | -1.298 | -1.244
CN(C)C1CCC(c2ccccc2)C1 + nitric acid, O[N+](=O)[O-] -> CN(C)C1CCC(c2ccc([N+](=O)[O-])cc2)C1 + water, O: nitration of the aromatic ring with nitric acid | -1.355 | -1.268